Conformers of C#C[C@H]1CCCC[C@@H]1C#C (computed, gas phase, atoms numbered as in the SMILES, hydrogens last, machine-learned potential, ±0.1 kcal/mol)

| conformer | shape | energy above the lowest (kcal/mol) |
| --- | --- | --- |
| 1 | C2 on C3 axial; C9 on C8 axial | 0.00 |
| 2 | C2 on C3 equatorial; C9 on C8 equatorial | 0.51 |
| 3 | differs in other angles | 6.21 |